# Computed conformers (isolated molecules, atoms numbered as in the SMILES, hydrogens last, machine-learned potential, ±0.4 kJ/mol)

## COC(=O)c1ccnc(/C=N\O)n1

| conformer | shape | energy above the lowest (kJ/mol) |
| --- | --- | --- |
| 1 | C1-O2-C3-O4 0°; O2-C3-C5-C6 180°; N8-C9-C10-N11 180°; C10-N11-O12-H20 0°; hydrogen bond O12-H···N13 1.76 Å | 0.0 |
| 2 | C1-O2-C3-O4 0°; O2-C3-C5-C6 -180°; N8-C9-C10-N11 0°; C10-N11-O12-H20 0°; hydrogen bond O12-H···N8 1.77 Å | 3.0 |
| 3 | C1-O2-C3-O4 0°; O2-C3-C5-C6 -1°; N8-C9-C10-N11 -179°; C10-N11-O12-H20 0°; hydrogen bond O12-H···N13 1.77 Å | 5.2 |
| 4 | C1-O2-C3-O4 0°; O2-C3-C5-C6 1°; N8-C9-C10-N11 0°; C10-N11-O12-H20 0°; hydrogen bond O12-H···N8 1.77 Å | 8.7 |

## COC(=O)c1ccnc(Cl)c1F

| conformer | shape | energy above the lowest (kJ/mol) |
| --- | --- | --- |
| 1 | C1-O2-C3-O4 0°; O2-C3-C5-C6 -177° | 0.0 |
| 2 | C1-O2-C3-O4 0°; O2-C3-C5-C6 20° | 3.6 |

17
COC(=O)c1ccnc(Cl)c1F conformer 1, 0.0 kJ/mol
C -3.13 -0.38 0.79
O -1.88 0.15 0.32
C -0.85 -0.67 0.46
O -0.92 -1.78 0.95
C 0.44 -0.11 -0.04
C 1.56 -0.94 0.01
C 2.78 -0.46 -0.44
N 2.95 0.77 -0.94
C 1.89 1.56 -0.98
Cl 2.10 3.14 -1.62
C 0.62 1.17 -0.55
F -0.37 2.04 -0.64
H -3.39 -1.27 0.23
H -3.85 0.41 0.61
H -3.06 -0.62 1.84
H 1.45 -1.93 0.41
H 3.66 -1.08 -0.42

17
COC(=O)c1ccnc(Cl)c1F conformer 2, 3.6 kJ/mol
C -1.82 2.65 0.35
O -1.23 1.44 -0.13
C -0.29 0.93 0.68
O 0.04 1.42 1.72
C 0.30 -0.31 0.09
C 0.19 -0.60 -1.27
C 0.78 -1.75 -1.76
N 1.45 -2.62 -0.99
C 1.55 -2.35 0.29
Cl 2.40 -3.47 1.29
C 1.00 -1.22 0.88
F 1.13 -1.04 2.19
H -1.06 3.42 0.46
H -2.29 2.48 1.32
H -2.55 2.94 -0.39
H -0.35 0.07 -1.92
H 0.73 -1.99 -2.81

## COC(=O)c1ccnc(N[C@@]23CCCS[C@@H]2CNCC3)c1

| conformer | shape | energy above the lowest (kJ/mol) |
| --- | --- | --- |
| 1 | C1-O2-C3-O4 0°; O2-C3-C5-C6 -179°; N8-C9-N10-C11 18°; C9-N10-C11-C12 53°; N10 on C11 axial; C20 on C11 equatorial; C17 on C16 axial; N10 on C11 equatorial; C12 on C11 axial; S15 on C16 equatorial | 0.0 |
| 2 | C1-O2-C3-O4 0°; O2-C3-C5-C6 1°; N8-C9-N10-C11 -19°; C9-N10-C11-C12 -170°; N10 on C11 axial; C20 on C11 equatorial; C17 on C16 axial; N10 on C11 equatorial; C12 on C11 axial; S15 on C16 equatorial | 11.5 |
| 3 | C1-O2-C3-O4 0°; O2-C3-C5-C6 -180°; N8-C9-N10-C11 -19°; C9-N10-C11-C12 -171°; N10 on C11 axial; C20 on C11 equatorial; C17 on C16 axial; N10 on C11 equatorial; C12 on C11 axial; S15 on C16 equatorial | 12.3 |
| 4 | C1-O2-C3-O4 0°; O2-C3-C5-C6 2°; N8-C9-N10-C11 161°; C9-N10-C11-C12 -168°; N10 on C11 axial; C20 on C11 equatorial; C17 on C16 axial; N10 on C11 equatorial; C12 on C11 axial; S15 on C16 equatorial | 16.4 |
| 5 | C1-O2-C3-O4 0°; O2-C3-C5-C6 179°; N8-C9-N10-C11 -152°; C9-N10-C11-C12 50° | 29.4 |

## COC(=O)c1ccnc(N[C@@]23CCCS[C@H]2CNCC3)c1

| conformer | shape | energy above the lowest (kJ/mol) |
| --- | --- | --- |
| 1 | C1-O2-C3-O4 0°; O2-C3-C5-C6 1°; N8-C9-N10-C11 18°; C9-N10-C11-C12 54°; N10 on C11 axial; C20 on C11 equatorial; C17 on C16 equatorial; N10 on C11 axial; C12 on C11 equatorial; S15 on C16 equatorial | 0.0 |
| 2 | C1-O2-C3-O4 1°; O2-C3-C5-C6 -178°; N8-C9-N10-C11 19°; C9-N10-C11-C12 53°; N10 on C11 axial; C20 on C11 equatorial; C17 on C16 equatorial; N10 on C11 axial; C12 on C11 equatorial; S15 on C16 equatorial | 0.2 |
| 3 | C1-O2-C3-O4 0°; O2-C3-C5-C6 2°; N8-C9-N10-C11 -157°; C9-N10-C11-C12 48°; N10 on C11 axial; C20 on C11 equatorial; C17 on C16 equatorial; N10 on C11 axial; C12 on C11 equatorial; S15 on C16 equatorial | 7.4 |
| 4 | C1-O2-C3-O4 0°; O2-C3-C5-C6 -180°; N8-C9-N10-C11 11°; C9-N10-C11-C12 57° | 23.8 |

## COC(=O)c1ccnc2c(Br)cccc12

| conformer | shape | energy above the lowest (kJ/mol) |
| --- | --- | --- |
| 1 | C1-O2-C3-O4 1°; O2-C3-C5-C6 24° | 0.0 |
| 2 | C1-O2-C3-O4 0°; O2-C3-C5-C6 -148° | 4.7 |
| 3 | C1-O2-C3-O4 -174°; O2-C3-C5-C6 -104° | 33.8 |

## COC(=O)c1ccnc2ccccc12

| conformer | shape | energy above the lowest (kJ/mol) |
| --- | --- | --- |
| 1 | C1-O2-C3-O4 2°; O2-C3-C5-C6 23° | 0.0 |
| 2 | C1-O2-C3-O4 0°; O2-C3-C5-C6 150° | 4.4 |
| 3 | C1-O2-C3-O4 -175°; O2-C3-C5-C6 -104° | 33.6 |